# Vibrations of NC(=O)[C@@H]1C[C@@](CC(F)(F)F)(C(=O)CF)NO1, C8H10F4N2O3 (calculated, isolated molecules, harmonic)

Frequencies (harmonic, cm-1): 25, 42, 50, 69, 92, 105, 122, 128, 153, 188, 236, 289, 300, 322, 363, 384, 406, 440, 495, 508, 518, 542, 547, 559, 573, 598, 652, 674, 704, 737, 783, 854, 857, 864, 909, 960, 996, 1011, 1037, 1040, 1083, 1090, 1116, 1146, 1157, 1180, 1219, 1231, 1266, 1279, 1289, 1304, 1323, 1328, 1352, 1388, 1408, 1410, 1466, 1475, 1480, 1502, 1615, 1770, 1780, 3078, 3091, 3091, 3107, 3141, 3152, 3154, 3457, 3593, 3727
Zero-point energy: 517 kJ/mol
Entropy at 298.15 K (vibrations below 60 cm^-1 counted as 60): 537.7 J/(mol K)
Rotational constants (GHz): 0.645, 0.363, 0.310